**Acidities (computed, gas phase, 298.15 K, machine-learned potential, ±2 kJ/mol)**

C#CC1CC(N)OC1=O:

| ion formed | atom | deprotonation enthalpy (kJ/mol) |
| --- | --- | --- |
| C#C[C-]1CC(N)OC1=O | C | 1456.5 |
| [C-]#CC1CC(N)OC1=O | C | 1543.9 |

CN(C)C(O)C(=O)OCS(C)(=O)=O:

| ion formed | atom | deprotonation enthalpy (kJ/mol) |
| --- | --- | --- |
| CN(C)C([O-])C(=O)OCS(C)(=O)=O | O | 1473.8 |
| [CH2-]S(=O)(=O)COC(=O)C(O)N(C)C | C | 1492.4 |
| CN(C)[C-](O)C(=O)OCS(C)(=O)=O | C | 1493.0 |
| CN(C)C(O)C(=O)O[CH-]S(C)(=O)=O | C | 1497.1 |